## Isomers, computed (isolated molecules, 298.15 K, machine-learned potential, ±0.01 eV)

### C8H15NO

{"isomer": "C[C@H]1CCCCN[C@H]1C=O", "delta_h_relative_to_the_lowest_isomer_listed_ev": 0.000}
{"isomer": "C[C@H]1CCCCN[C@@H]1C=O", "delta_h_relative_to_the_lowest_isomer_listed_ev": 0.019}

### C10H17NS

{"isomer": "C1CC[C@H]2S[C@H]3CC[C@H]3[C@@H]2NC1", "delta_h_relative_to_the_lowest_isomer_listed_ev": 0.000}
{"isomer": "C1CC[C@H]2S[C@H]3CC[C@@H]3[C@H]2NC1", "delta_h_relative_to_the_lowest_isomer_listed_ev": 0.693}
{"isomer": "C1CC[C@H]2S[C@@H]3CC[C@H]3[C@@H]2NC1", "delta_h_relative_to_the_lowest_isomer_listed_ev": 0.747}
{"isomer": "C1CC[C@H]2S[C@H]3CC[C@@H]3[C@@H]2NC1", "delta_h_relative_to_the_lowest_isomer_listed_ev": 0.854}

### C11H24N3P

{"isomer": "CP(C)[C@H]1[C@@H]2CCNC[C@H]2CC[C@H]1NN", "delta_h_relative_to_the_lowest_isomer_listed_ev": 0.000}
{"isomer": "CP(C)[C@H]1[C@H]2CCNC[C@H]2CC[C@@H]1NN", "delta_h_relative_to_the_lowest_isomer_listed_ev": 0.017}
{"isomer": "CP(C)[C@H]1[C@H]2CCNC[C@@H]2CC[C@H]1NN", "delta_h_relative_to_the_lowest_isomer_listed_ev": 0.127}
{"isomer": "CP(C)[C@H]1[C@H]2CCNC[C@@H]2CC[C@@H]1NN", "delta_h_relative_to_the_lowest_isomer_listed_ev": 0.263}

### C15H16N2O

{"isomer": "CC(=O)[C@H]1NC[C@@H]1Cc1cnc2ccccc2c1", "delta_h_relative_to_the_lowest_isomer_listed_ev": 0.000}
{"isomer": "CC(=O)[C@H]1NC[C@H]1Cc1cnc2ccccc2c1", "delta_h_relative_to_the_lowest_isomer_listed_ev": 0.090}